Conformers, calculated (isolated molecules, atoms numbered as in the SMILES, hydrogens last, machine-learned potential, ±0.004 eV)

O=[N+]([O-])NC/C=C\CC(F)(F)F:

conformer: shape, relative energy (eV)
1: O1-N2-N4-C5 -30°; N2-N4-C5-C6 -64°; N4-C5-C6-C7 114°; C6-C7-C8-C9 98°; C7-C8-C9-F10 177°, 0.000
2: O1-N2-N4-C5 157°; N2-N4-C5-C6 -65°; N4-C5-C6-C7 -105°; C6-C7-C8-C9 92°; C7-C8-C9-F10 56°, 0.021
3: O1-N2-N4-C5 25°; N2-N4-C5-C6 -180°; N4-C5-C6-C7 -105°; C6-C7-C8-C9 96°; C7-C8-C9-F10 178°, 0.043
4: O1-N2-N4-C5 30°; N2-N4-C5-C6 66°; N4-C5-C6-C7 -113°; C6-C7-C8-C9 142°; C7-C8-C9-F10 -180°, 0.047
5: O1-N2-N4-C5 26°; N2-N4-C5-C6 67°; N4-C5-C6-C7 124°; C6-C7-C8-C9 92°; C7-C8-C9-F10 58°, 0.067

O=[N+]([O-])NC/C=C/CF:

1: O1-N2-N4-C5 29°; N2-N4-C5-C6 71°; N4-C5-C6-C7 -2°; C6-C7-C8-F9 -1°, 0.000
2: O1-N2-N4-C5 26°; N2-N4-C5-C6 66°; N4-C5-C6-C7 117°; C6-C7-C8-F9 123°, 0.006
3: O1-N2-N4-C5 31°; N2-N4-C5-C6 64°; N4-C5-C6-C7 -112°; C6-C7-C8-F9 119°, 0.017
4: O1-N2-N4-C5 157°; N2-N4-C5-C6 178°; N4-C5-C6-C7 118°; C6-C7-C8-F9 121°, 0.024
5: O1-N2-N4-C5 29°; N2-N4-C5-C6 70°; N4-C5-C6-C7 1°; C6-C7-C8-F9 122°, 0.039

O=[N+]([O-])NC/C=C\CF:

1: O1-N2-N4-C5 -153°; N2-N4-C5-C6 63°; N4-C5-C6-C7 -108°; C6-C7-C8-F9 -129°, 0.000
2: O1-N2-N4-C5 -156°; N2-N4-C5-C6 58°; N4-C5-C6-C7 74°; C6-C7-C8-F9 -7°, 0.000
3: O1-N2-N4-C5 29°; N2-N4-C5-C6 64°; N4-C5-C6-C7 -121°; C6-C7-C8-F9 -66°, 0.034
4: O1-N2-N4-C5 157°; N2-N4-C5-C6 179°; N4-C5-C6-C7 96°; C6-C7-C8-F9 -50°, 0.041
5: O1-N2-N4-C5 26°; N2-N4-C5-C6 69°; N4-C5-C6-C7 123°; C6-C7-C8-F9 -122°, 0.051

O=[N+]([O-])NC/C=C\Cc1ccccc1:

1: O1-N2-N4-C5 -156°; N2-N4-C5-C6 59°; N4-C5-C6-C7 94°; C6-C7-C8-C9 -59°; C7-C8-C9-C10 -48°, 0.000
2: O1-N2-N4-C5 160°; N2-N4-C5-C6 -175°; N4-C5-C6-C7 99°; C6-C7-C8-C9 -58°; C7-C8-C9-C10 124°, 0.006
3: O1-N2-N4-C5 31°; N2-N4-C5-C6 65°; N4-C5-C6-C7 -110°; C6-C7-C8-C9 -121°; C7-C8-C9-C10 65°, 0.046
4: O1-N2-N4-C5 -27°; N2-N4-C5-C6 -170°; N4-C5-C6-C7 103°; C6-C7-C8-C9 -16°; C7-C8-C9-C10 108°, 0.064
5: O1-N2-N4-C5 -155°; N2-N4-C5-C6 68°; N4-C5-C6-C7 112°; C6-C7-C8-C9 -112°; C7-C8-C9-C10 -92°, 0.079

O=[N+]([O-])OC/C=C/CC(F)(F)F:

1: O1-N2-O4-C5 9°; N2-O4-C5-C6 77°; O4-C5-C6-C7 -119°; C6-C7-C8-C9 120°; C7-C8-C9-F10 179°, 0.000
2: O1-N2-O4-C5 1°; N2-O4-C5-C6 77°; O4-C5-C6-C7 110°; C6-C7-C8-C9 -119°; C7-C8-C9-F10 -58°, 0.014
3: O1-N2-O4-C5 -2°; N2-O4-C5-C6 -176°; O4-C5-C6-C7 -119°; C6-C7-C8-C9 120°; C7-C8-C9-F10 178°, 0.015
4: O1-N2-O4-C5 173°; N2-O4-C5-C6 -78°; O4-C5-C6-C7 120°; C6-C7-C8-C9 121°; C7-C8-C9-F10 -62°, 0.016
5: O1-N2-O4-C5 2°; N2-O4-C5-C6 176°; O4-C5-C6-C7 123°; C6-C7-C8-C9 124°; C7-C8-C9-F10 59°, 0.027

O=[N+]([O-])OC/C=C\CC(F)(F)F:

1: O1-N2-O4-C5 -172°; N2-O4-C5-C6 77°; O4-C5-C6-C7 -124°; C6-C7-C8-C9 -92°; C7-C8-C9-F10 -178°, 0.000
2: O1-N2-O4-C5 9°; N2-O4-C5-C6 78°; O4-C5-C6-C7 -121°; C6-C7-C8-C9 138°; C7-C8-C9-F10 -60°, 0.043
3: O1-N2-O4-C5 -175°; N2-O4-C5-C6 70°; O4-C5-C6-C7 68°; C6-C7-C8-C9 107°; C7-C8-C9-F10 -65°, 0.051
4: O1-N2-O4-C5 1°; N2-O4-C5-C6 177°; O4-C5-C6-C7 126°; C6-C7-C8-C9 95°; C7-C8-C9-F10 178°, 0.059
5: O1-N2-O4-C5 179°; N2-O4-C5-C6 -177°; O4-C5-C6-C7 -126°; C6-C7-C8-C9 121°; C7-C8-C9-F10 57°, 0.084